# Calculated geometry (isolated molecules, Å, at the energy minimum)

26
C7H16NOP
H 1.9969 2.2363 -1.2285
H -1.1479 1.5041 -1.2471
H 0.3924 2.2213 2.0696
H 1.0003 3.2363 0.6446
C 0.0042 -1.0749 0.1433
P -1.7307 -0.4395 0.0888
H -1.2865 0.0591 -2.2773
H -3.5813 -1.7013 -0.8385
H -2.5569 -2.7218 0.1700
C -2.5484 -1.9370 -0.5850
H -2.7396 0.8735 -1.6676
C 0.9363 -0.2262 1.0199
H -2.0418 -2.3071 -1.4777
C 1.1643 1.1553 0.4205
H 2.8227 -0.3457 1.7065
C 0.8264 2.2628 1.0827
C -1.7146 0.5927 -1.4269
H 0.4205 -1.1949 -0.8579
C 1.8016 1.2060 -0.9382
H -0.0477 -2.0658 0.6028
N 2.2147 -0.8895 1.1054
O 0.3840 -0.1455 2.3305
H 1.1598 0.7574 -1.6974
H 2.0845 -1.7879 1.5547
H 2.7368 0.6490 -0.9423
H -0.5501 0.0833 2.2449
SMILES: C=C(C)[C@@](N)(O)CP(C)C

23
C11H9NO2
H -0.4333 -0.1053 4.2532
C -0.3257 2.4059 -2.4120
H -0.7088 1.7811 2.6454
H 0.6758 -3.0138 0.3302
N 0.2677 -1.7578 1.4185
C -0.2850 -0.2430 3.1929
H 0.3567 -0.1964 -2.8094
O 0.9155 -2.4893 -2.6180
C 0.0701 -1.5106 2.6944
O 0.8615 -3.3510 -0.5789
H 0.6047 2.5402 -2.9627
C 0.1872 0.0272 -1.7644
H -1.0947 2.1330 -3.1341
H -0.6578 2.5801 0.2969
C 0.7315 -2.3448 -1.4367
C 0.3394 -1.0010 -0.8677
H 0.1945 -2.3475 3.3691
H -0.5992 3.3578 -1.9629
C -0.2341 0.5634 0.9278
C -0.3788 1.5883 -0.0373
C -0.4363 0.7904 2.3066
C -0.1754 1.3374 -1.3701
C 0.1245 -0.7443 0.5191
SMILES: Cc1cc(C(=O)O)c2ncccc2c1

16
C6H7NOS
C -1.3113 -1.3771 2.3227
C -0.6220 -0.7429 1.3591
H 1.6401 -0.5792 -1.4439
H 2.5566 0.8029 -2.1027
H -0.8084 -1.8917 3.1263
C -0.7756 0.7865 -0.6442
H -2.3517 -0.2872 0.1730
C -1.2956 -0.0587 0.2543
H -2.3914 -1.3772 2.3059
C 1.5657 0.4142 -1.8802
H -1.4027 1.2283 -1.4113
N 1.9687 -0.9023 1.3845
C 0.8147 -0.8049 1.3892
H 0.9464 0.4199 -2.7744
S 0.8458 1.5432 -0.6775
O 0.6207 2.8261 -1.3807
SMILES: C=C(C#N)/C=C\[S@@](C)=O

25
C9H7N5O3S
C -1.0252 0.6349 -2.2248
H 2.8416 -2.0475 0.0708
C -2.9866 2.0313 -2.5590
S -1.9112 1.2058 -3.6135
C 1.2953 -0.8842 1.0079
C 0.9268 -0.7340 -1.4166
C 0.7864 -0.4591 2.2394
O -2.8430 2.0954 0.9726
H -3.8195 2.6145 -2.9065
N 0.0715 -0.1606 -2.3868
C 2.9738 -2.0436 2.2274
H 3.8486 -2.6758 2.2709
H -0.1998 0.1506 0.0089
H -0.0922 0.1776 2.2644
N 1.3157 -0.7878 3.4117
H 2.8144 -1.8283 4.3625
C 2.3983 -1.5721 3.3977
O -4.2588 3.0600 -0.3691
N 0.6116 -0.4417 -0.1362
N -1.4945 1.0282 -1.0756
O 1.8464 -1.4203 -1.8092
C 2.4217 -1.7004 0.9993
N -3.2817 2.3623 -0.1316
C -2.5904 1.8074 -1.2848
H 0.3511 -0.4127 -3.3198
SMILES: O=C(Nc1cccnc1)Nc1nc([N+](=O)[O-])cs1

16
C5H7N3S
C -0.7411 -0.3992 -0.2629
H 0.8443 -0.3218 2.0409
N -0.7978 -1.2576 -2.1564
H -1.5398 -0.8097 1.6644
N 0.3648 -0.6264 -2.1798
H 1.9138 1.4350 -1.2594
C -1.0901 0.0238 1.1231
S 1.0495 1.7831 0.9182
C 1.5641 0.7570 -0.4836
H 2.3999 0.1239 -0.1844
N -1.5070 -1.1625 -1.0427
H -1.1279 -1.7802 -2.9463
C 0.4216 -0.0648 -0.9715
H -1.8233 0.8306 1.0891
H -0.0931 0.9615 2.8035
C 0.1621 0.5075 1.8480
SMILES: C1Cc2n[nH]nc2CS1

38
C16H15N7
H -0.1525 -0.1982 -5.3176
C 1.0768 -0.2877 -1.6422
C 0.0365 -0.0427 -4.2568
H -1.0435 -0.5823 -1.7578
C -2.3876 2.3154 3.0557
C -1.4106 -1.2683 1.2515
H 0.4200 -1.9887 -3.8273
N 2.9577 1.1091 -2.2598
N -0.2391 -1.2772 -3.5355
C 0.8290 -0.7860 0.8592
C 1.4876 -0.2155 -0.2778
C -2.4268 0.0425 3.1325
H -2.6546 3.2516 3.5269
H 2.8086 0.1176 3.2523
H -0.6791 0.7049 -3.9060
C -1.7387 0.0092 1.9128
H -1.9126 -1.8175 4.0503
C 1.8289 0.4085 -2.5694
H -3.2707 -0.9542 4.8016
N 1.2973 -0.6610 2.0804
N -0.3042 -1.5920 0.7103
C 3.3517 1.1474 -1.0148
H -0.1325 -2.0620 -1.6197
N -2.7466 1.2061 3.7027
H -3.4892 -1.8140 3.2689
C 2.6507 0.5113 0.0385
N -1.7406 2.3989 1.8950
N 3.1411 0.6364 1.3028
C -2.7978 -1.2112 3.8594
H 4.2516 1.6992 -0.7736
H -0.9086 1.2781 0.3810
C 2.4465 0.0425 2.2359
H 1.5941 1.4684 -4.3836
H 2.1635 -0.1732 -4.5832
C 1.4565 0.4474 -4.0254
C -0.1341 -1.0867 -2.0993
H -2.2052 -2.0091 1.1979
C -1.4235 1.2330 1.3343
SMILES: Cc1ncncc1/C=N\c1ncnc2cnc3c(c12)CNCC3